Calculated geometry of CC#CCOC(=O)/C=C\OC, C8H10O3 (isolated molecules, Å, at the energy minimum)

21
CC#CCOC(=O)/C=C\OC
C -1.43 3.67 3.77
C -1.26 2.94 2.52
C -1.12 2.33 1.49
C -0.97 1.62 0.22
O -0.18 0.45 0.46
C 0.03 -0.30 -0.65
O -0.41 0.00 -1.73
C 0.85 -1.46 -0.32
C 1.23 -2.40 -1.20
O 0.92 -2.40 -2.49
C 1.44 -3.50 -3.23
H -1.60 4.73 3.58
H -0.53 3.58 4.39
H -2.27 3.28 4.34
H -1.94 1.33 -0.18
H -0.48 2.24 -0.52
H 1.17 -1.57 0.71
H 1.84 -3.24 -0.86
H 1.12 -3.35 -4.26
H 1.05 -4.44 -2.85
H 2.53 -3.51 -3.19

Rotational constants (GHz): 5.624, 0.327, 0.311